Computed forces (±0.2 kcal/mol/Å), one bond to hydrogen stretched or pressed. Atoms in the order of the SMILES, hydrogens last

molecule	bond	relaxed length (Å)	length (Å)	force on H, away from its neighbour (kcal/mol/Å)	energy above the relaxed shape (kcal/mol)
Cc1ccc(CNC(=O)CN(C)C)cc1	C14–H32	1.083	1.192	-64.1	3.9
Cc1ccc(/C=C\N(C)CCCO)cc1	C15–H34	1.082	1.298	-95.1	12.5
[SiH3][C@H](Cl)CCC1CC1	Si1–H10	1.474	1.916	-75.1	22.9